Isomers of C15H16N6S2, computed (isolated molecules, 298.15 K, ±1.4 kJ/mol)

{"isomer": "C[C@](CCc1ccccc1)(C/N=C/c1ncns1)c1nnns1", "relative_enthalpy_kj_per_mol": 0}
{"isomer": "C[C@](CCc1ccccc1)(C/N=C\\c1ncns1)c1nnns1", "relative_enthalpy_kj_per_mol": 16}